Reaction enthalpies from bond strengths, calculated (gas phase, 298.15 K, bond dissociation enthalpies in kcal/mol, machine-learned potential, ±0.5 kcal/mol):

ON=CC1C2CCCC12 + CCl (chloromethane) → CC(=NO)C1C2CCCC21 + Cl (hydrogen chloride); broken C-H in ON=CC1C2CCCC12 104.0, C-Cl in CCl (chloromethane) 83.6; formed C-C in CC(=NO)C1C2CCCC21 96.0, H-Cl in Cl (hydrogen chloride) 103.0; ΔH 187.6 - 199.0 = -11.4 kcal/mol